# Conformers, calculated (isolated molecules, atoms numbered as in the SMILES, hydrogens last, ±0.004 eV)

## C#Cc1cc(CC)cc(C(=O)OC)c1

conformer,shape,energy above the lowest (eV)
1,C4-C5-C6-C7 89°; C8-C9-C10-O11 0°; C9-C10-O12-C13 180°,0.000
2,C4-C5-C6-C7 97°; C8-C9-C10-O11 -1°; C9-C10-O12-C13 -180°,0.001
3,C4-C5-C6-C7 87°; C8-C9-C10-O11 179°; C9-C10-O12-C13 -180°,0.009

## C#Cc1cc(CO)cc(OC)c1

conformer,shape,energy above the lowest (eV)
1,C4-C5-C6-O7 -135°; C5-C6-O7-H17 58°; C8-C9-O10-C11 1°,0.000
2,C4-C5-C6-O7 -43°; C5-C6-O7-H17 -56°; C8-C9-O10-C11 179°,0.008
3,C4-C5-C6-O7 -162°; C5-C6-O7-H17 -174°; C8-C9-O10-C11 0°,0.039
4,C4-C5-C6-O7 -30°; C5-C6-O7-H17 172°; C8-C9-O10-C11 -179°,0.053

## C#Cc1cc(O)cc(C=O)c1

conformer,shape,energy above the lowest (eV)
1,C4-C5-O6-H14 179°; C7-C8-C9-O10 0°,0.000
2,C4-C5-O6-H14 0°; C7-C8-C9-O10 0°,0.027
3,C4-C5-O6-H14 -180°; C7-C8-C9-O10 180°,0.046

## C#Cc1cc(OC(C)=O)cc(N(C)C)c1

conformer,shape,energy above the lowest (eV)
1,C4-C5-O6-C7 124°; C5-O6-C7-C8 -178°; C10-C11-N12-C13 18°,0.000
2,C4-C5-O6-C7 -117°; C5-O6-C7-C8 -180°; C10-C11-N12-C13 -164°,0.000
3,C4-C5-O6-C7 86°; C5-O6-C7-C8 -179°; C10-C11-N12-C13 16°,0.008
4,C4-C5-O6-C7 -65°; C5-O6-C7-C8 180°; C10-C11-N12-C13 17°,0.013

## C#Cc1cc(S)cc(N(C)C)c1

conformer,shape,energy above the lowest (eV)
1,C4-C5-S6-H15 4°; C7-C8-N9-C10 -165°,0.000
2,C4-C5-S6-H15 177°; C7-C8-N9-C10 -163°,0.011

## C=Cc1cc(Br)cc(C2CC2)c1

conformer,shape,energy above the lowest (eV)
1,C1-C2-C3-C4 -5°; C7-C8-C9-C10 36°,0.000
2,C1-C2-C3-C4 4°; C7-C8-C9-C10 -144°,0.002
3,C1-C2-C3-C4 -168°; C7-C8-C9-C10 148°,0.007
4,C1-C2-C3-C4 5°; C7-C8-C9-C10 -53°,0.045
5,C1-C2-C3-C4 -178°; C7-C8-C9-C10 129°,0.046